Calculated positions (Å), a relaxed molecule. Atoms in the order of the SMILES, hydrogens last

# C#C/C=C/c1cccc(OC(C)=O)c1

Bonds of each atom but hydrogen, with their lengths:
C1: C2 1.208, H15 1.061
C2: C1 1.208, C3 1.422
C3: C2 1.422, C4 1.344, H16 1.083
C4: C3 1.344, C5 1.463, H17 1.083
C5: C4 1.463, C6 1.397, C14 1.398
C6: C5 1.397, C7 1.389, H18 1.082
C7: C6 1.389, C8 1.388, H19 1.082
C8: C7 1.388, C9 1.387, H20 1.080
C9: C8 1.387, O10 1.391, C14 1.383
O10: C9 1.391, C11 1.364
C11: O10 1.364, C12 1.498, O13 1.199
C12: C11 1.498, H21 1.084, H22 1.088, H23 1.088
O13: C11 1.199
C14: C5 1.398, C9 1.383, H24 1.078

C3=C4 E: C2 and C5 on opposite sides

Positions:
C1 1.284 -1.259 -5.243
C2 0.978 -1.000 -4.103
C3 0.631 -0.669 -2.764
C4 -0.007 -1.525 -1.947
C5 -0.393 -1.247 -0.563
C6 -1.333 -2.076 0.055
C7 -1.747 -1.833 1.358
C8 -1.225 -0.760 2.068
C9 -0.280 0.050 1.455
O10 0.283 1.054 2.236
C11 0.284 2.330 1.754
C12 0.941 3.243 2.743
O13 -0.180 2.649 0.696
C14 0.149 -0.180 0.160
H15 1.548 -1.492 -6.244
H16 0.892 0.327 -2.428
H17 -0.287 -2.496 -2.337
H18 -1.746 -2.910 -0.497
H19 -2.477 -2.481 1.824
H20 -1.522 -0.553 3.085
H21 0.918 4.259 2.365
H22 1.968 2.923 2.906
H23 0.421 3.184 3.697
H24 0.900 0.460 -0.274